## Geometry, calculated (isolated molecules, Å, at the energy minimum)

### C#CCC(C)(C)C, C7H12

Rotational constants (GHz): 4.364, 1.703, 1.686

19
C7H12
H -0.3236 1.1849 -2.1643
H 1.3050 1.8981 0.3728
H 1.2585 -1.7506 -0.4614
H -0.4294 2.1596 0.1683
H 0.3776 -0.4166 -2.4241
H 0.1658 1.2306 1.5480
C -1.4967 -0.8476 1.1918
H 2.2987 -0.3970 -0.0093
H 1.1780 -1.0838 1.1724
H -1.9116 0.2328 -0.5459
C -1.1612 -0.4719 -0.1802
C -1.7565 -1.1506 2.3295
C 1.3056 -0.8288 0.1208
C 0.2361 0.1581 -0.3354
H 1.4138 0.9394 -1.9742
C 0.4359 0.4850 -1.8123
C 0.3233 1.4377 0.4898
H -1.9954 -1.4197 3.3279
H -1.2239 -1.3595 -0.8143

### C#CCCC#CCC(C)=O, C9H10O

Rotational constants (GHz): 2.075, 0.715, 0.577

20
C9H10O
O -3.6953 0.3269 -0.2279
H 2.3213 0.0294 -2.3371
C 2.0434 -0.1566 -1.2994
C 2.3342 1.1073 -0.4754
H -2.4899 -0.9976 -1.9329
H 3.3787 1.3892 -0.6111
C -0.5350 -0.8175 -1.1418
H 1.6685 0.5757 3.1535
H -0.9865 0.4376 1.2292
H -2.5816 0.5496 2.0269
H 1.7234 1.9297 -0.8482
H 2.6656 -0.9752 -0.9372
C -2.6403 -0.2007 0.0357
C 0.6355 -0.5404 -1.2293
H -2.0874 -2.1374 -0.6486
C -1.9580 -1.1065 -0.9901
C 1.8531 0.7322 2.1198
C -1.9566 -0.0402 1.3645
C 2.0699 0.9155 0.9486
H -1.7631 -1.0212 1.8007

### C#CCCC#CN, C6H7N

Rotational constants (GHz): 20.883, 0.853, 0.832

14
C6H7N
H 0.9962 1.4499 0.1116
H -1.4335 -0.3164 0.6539
C -1.1551 2.9742 1.9427
C -0.0800 1.2912 0.1768
C 0.2112 -1.1206 -0.3705
H -0.4894 1.4759 -0.8160
C -0.3564 -0.1653 0.5787
C 0.6891 -1.8840 -1.1722
C -0.6604 2.2319 1.1320
H -1.5878 3.6363 2.6503
H 1.9927 -3.2710 -1.7473
N 1.2479 -2.6972 -2.1097
H 0.0523 -0.3456 1.5732
H 0.5732 -3.2593 -2.6034

### C#CCOc1ccccc1, C9H8O

Rotational constants (GHz): 2.995, 0.873, 0.743

18
C9H8O
C -1.9206 -1.7262 0.5950
C -0.6188 -1.7985 0.1291
C -0.3393 0.5660 0.5359
H 1.5777 2.8415 -2.9354
H 3.3108 -0.1395 -0.5110
C -2.4466 -0.5136 1.0371
H -2.0487 1.5705 1.3358
H 2.3187 0.7361 0.6585
C -1.6522 0.6217 1.0029
H 0.2489 1.4695 0.4968
H -3.4628 -0.4584 1.3987
H -0.1943 -2.7296 -0.2172
H -2.5281 -2.6199 0.6135
C 2.3220 0.2746 -0.3316
C 0.1743 -0.6515 0.1026
C 2.0232 1.2809 -1.3540
O 1.4462 -0.8357 -0.3629
C 1.7896 2.1121 -2.1938